**Reaction energies, calculated (isolated molecules, 298.15 K, machine-learned potential, ±0.03 eV)**

| reaction | reaction enthalpy (eV) | Gibbs energy of reaction (eV) |
| --- | --- | --- |
| N#CC1CNC(=O)C1 + ClCl (chlorine) = N#CC1CC(=O)NC1Cl + Cl (hydrogen chloride) | -1.337 | -1.312 |
| N#CC1CNC(=O)C1 + ClCl (chlorine) = N#CC1CNC(=O)C1Cl + Cl (hydrogen chloride) | -1.076 | -1.051 |
| N#CC1CNC(=O)C1 + C (methane) = C#N (hydrogen cyanide) + CC1CNC(=O)C1 | 0.292 | 0.280 |
| N#CC1CNC(=O)C1 + O (water) = NC(=O)C1CNC(=O)C1 | -0.815 | -0.343 |